Computed bonds broken and formed (isolated molecules, 298.15 K, bond dissociation enthalpies in kJ/mol, ±2 kJ/mol):

CCc1cccc(C(=O)CC2CC2)c1 + F → CCc1cccc(F)c1 + O=CCC1CC1: ΔH 77 kJ/mol
  broken: C-C in CCc1cccc(C(=O)CC2CC2)c1 409, F-H in F 570
  formed: C-F in CCc1cccc(F)c1 530, C-H in O=CCC1CC1 372

CCc1cccc(C(=O)CCN)c1 + O → CCc1cccc(C(=O)O)c1 + CCN: ΔH -29 kJ/mol
  broken: C-C in CCc1cccc(C(=O)CCN)c1 359, O-H in O 496
  formed: C-O in CCc1cccc(C(=O)O)c1 458, C-H in CCN 426

CCc1cccc(C(=O)CF)c1 + BrBr → CCc1cccc(Br)c1 + O=C(Br)CF: ΔH -31 kJ/mol
  broken: C-C in CCc1cccc(C(=O)CF)c1 409, Br-Br in BrBr 192
  formed: C-Br in CCc1cccc(Br)c1 344, C-Br in O=C(Br)CF 288